Computed vibrations of N/C(=N/O)c1n[nH]c(S(N)(=O)=O)n1, C3H6N6O3S (gas phase, harmonic)

Harmonic vibrations (cm^-1): 26, 46, 98, 103, 184, 209, 238, 269, 307, 325, 366, 373, 392, 433, 437, 470, 518, 555, 572, 616, 646, 658, 669, 696, 730, 785, 906, 980, 1008, 1057, 1086, 1150, 1179, 1210, 1259, 1300, 1347, 1421, 1444, 1474, 1511, 1543, 1593, 1632, 1710, 3540, 3561, 3645, 3661, 3676, 3846
Zero-point energy: 344 kJ/mol
Entropy at 298.15 K (vibrations below 60 cm^-1 counted as 60): 460.4 J/(mol K)
Rotational constants (GHz): 1.839, 0.377, 0.335